Geometry, computed (gas phase, Å, at the energy minimum)

34
C11H12F4N2O4S
N 3.5864 -0.9048 0.2474
F 1.1183 3.5444 -1.4964
F 1.1543 1.6462 -2.5793
C -1.0808 2.8683 0.0549
C -2.5054 0.3156 -0.9259
N -0.7141 -1.6710 1.9929
H -2.7279 -0.7453 -0.8230
C -1.0235 0.5781 -1.1443
H 1.5812 -0.6796 -1.8176
C 2.4632 -1.5148 2.4069
H 1.4287 1.7887 -0.6092
F -3.2057 0.8196 -1.9741
H -0.7159 -1.9045 -0.9884
H -2.4011 -2.5232 2.1759
C -0.6756 2.0689 -1.1707
F -2.9376 0.9390 0.1947
H 1.6235 -2.4244 -1.5441
H 0.1815 -3.1603 0.8836
S 3.9810 -0.9508 1.8532
H -0.7661 0.1718 -2.1272
O -1.8634 3.7750 0.0385
C 2.3416 -1.3032 0.1351
C 0.2500 -2.0758 0.9918
C 1.6534 -1.6602 1.3196
H -0.7127 3.0660 1.8685
O -2.0075 -2.0232 1.4579
H -1.1872 2.5285 -2.0152
C 0.8186 2.2282 -1.3945
H 2.2585 -1.6898 3.4503
O -0.2872 -0.0628 -0.1310
H -0.7328 -0.6534 1.9819
O -0.4140 2.4817 1.1595
C 1.4537 -1.4565 -1.0667
C 0.0649 -1.4165 -0.4048
SMILES: O=C(O)[C@@H](C(F)F)[C@@H](O[C@H]1Cc2nscc2[C@H]1NO)C(F)F

31
C10H13N3O3S2
H 2.6247 -1.0656 1.9483
N 0.4072 -0.8478 -2.8425
H 1.9936 -0.8802 3.5934
C -2.8711 2.4064 -0.4891
C -0.2581 1.8108 0.2440
C 0.9093 -1.0426 -1.6336
H -3.5998 3.2019 -0.6327
N 1.0637 -2.9618 -3.4887
N 0.4909 -1.8194 -3.7546
C -0.8310 0.9209 1.3609
H 2.0230 -4.1467 -2.1112
H -2.7900 1.8496 -1.4210
S -1.3175 3.2408 -0.1012
O 1.3255 0.5274 2.2211
H -2.0109 -0.3810 0.0804
H -0.8871 0.7422 -1.5468
H 0.6664 2.2566 0.6100
H 0.5604 1.7219 -1.7509
C 0.1916 -0.0871 1.8547
C 0.0230 1.0796 -1.0565
H -2.4098 -0.4734 1.7808
H -1.0293 1.5834 2.2074
S -3.5169 1.3516 0.8175
C -2.1264 0.2141 0.9866
O 0.0107 -1.2729 1.9620
H 3.1844 0.2924 2.9610
C 1.5746 -3.1752 -2.2581
H 1.9029 -2.3959 -0.2659
C 1.5241 -2.2365 -1.2634
O 0.8267 -0.0669 -0.7264
C 2.3449 -0.3468 2.7144
SMILES: COC(=O)[C@@H]1CSCS[C@@H]1COc1ccnnn1